# Geometry, calculated (isolated molecules, Å, at the energy minimum)

18
C5H9FO2S
H 2.4699 -0.1825 -1.0084
C 0.2161 0.3872 0.2805
H -1.1873 -1.6467 1.3829
H 2.8116 1.0673 0.8488
F -2.5744 -3.1238 -0.3073
S -1.5143 0.5837 0.6193
O 0.7611 -0.6932 0.2666
C -2.1841 -1.8099 -0.5174
H -2.8944 -1.1522 1.4046
C 2.4358 1.4972 -0.0830
H 0.6733 2.4011 0.7983
H 0.5466 2.0934 -0.9283
C -1.9743 -1.1463 0.8242
H 2.9134 2.4645 -0.2243
C 0.9311 1.6899 0.0106
H -1.2610 -1.8190 -1.0934
H -2.9700 -1.3121 -1.0833
O 2.8009 0.7016 -1.1905
SMILES: O=C(CCO)SCCF

16
C6H5FN2O2
O -1.2910 0.7912 1.4528
C -0.4282 -0.1866 -3.0899
F -0.7425 -0.1842 -4.3723
C 0.4213 0.2293 3.0565
C -1.0229 -0.7078 -0.9950
H -1.7461 -1.1237 -0.3092
H 0.7081 -0.7995 3.2616
C -0.2243 0.3166 1.7108
C 1.0534 0.3209 -1.4997
H -0.2676 0.5909 3.8104
H 2.0117 0.7287 -1.2074
C 0.1871 -0.1932 -0.5530
H 1.3274 0.8319 3.0585
N 0.7486 0.3258 -2.7980
N -1.3379 -0.7056 -2.2896
O 0.6030 -0.2348 0.7634
SMILES: CC(=O)Oc1cnc(F)nc1

24
C10H11BrO2
C 3.7195 0.7725 -0.5052
H 4.2050 -0.1993 -0.4817
C 1.7240 -0.0756 0.3466
C -0.3952 0.8720 -0.5097
H -2.7324 2.8269 -0.6350
C -0.4760 -1.2256 0.7458
H -3.5868 -0.1489 -0.1599
H -0.4263 -3.2647 1.3763
H -1.8243 2.4786 -2.1023
C -1.8635 -1.1655 0.5908
C -1.7776 0.9054 -0.6418
C 0.1868 -2.3719 1.4529
H -3.3852 1.7036 -1.8218
H 3.9500 1.3064 0.4128
O 2.3040 0.6178 -0.6487
O 2.3494 -0.5447 1.2654
C 0.2451 -0.1579 0.1788
Br -2.9762 -2.5200 1.3161
C -2.4679 2.0403 -1.3424
H 0.3229 -2.1431 2.5097
H 1.1705 -2.5732 1.0431
H 0.2046 1.6605 -0.9404
C -2.5088 -0.1338 -0.0781
H 4.0384 1.3400 -1.3713
SMILES: COC(=O)c1cc(C)cc(Br)c1C